## Computed reaction enthalpies from bond strengths (isolated molecules, 298.15 K, bond dissociation enthalpies in kcal/mol, from a machine-learned potential, ±0.5 kcal/mol)

C[Si](C)(C)CC(O)CO + hydrogen sulfide (S) -> OCS + C[Si](C)(C)CCO; broken C-C in C[Si](C)(C)CC(O)CO 84.8, S-H in hydrogen sulfide (S) 90.9; formed C-S in OCS 72.8, C-H in C[Si](C)(C)CCO 93.5; ΔH 175.7 - 166.3 = 9.4 kcal/mol